Calculated bond dissociation enthalpies of COCCOB(OC(F)(F)F)Sc1nnno1 (isolated molecules, 298.15 K, some bonds left out, machine-learned potential, ±3 kJ/mol)

bond	radicals formed	bond dissociation enthalpy (kJ/mol)
C-O	methyl radical, [CH3] + [O]CCOB(OC(F)(F)F)Sc1nnno1	361
C-O	methoxy radical, C[O] + [CH2]COB(OC(F)(F)F)Sc1nnno1	374
C-C	[CH2]OC + [CH2]OB(OC(F)(F)F)Sc1nnno1	377
C-H	CO[CH]COB(OC(F)(F)F)Sc1nnno1 + hydrogen atom, [H]	401
C-H	[CH2]OCCOB(OC(F)(F)F)Sc1nnno1 + hydrogen atom, [H]	409
C-O	[CH2]COC + [O]B(OC(F)(F)F)Sc1nnno1	415
B-S	COCCO[B]OC(F)(F)F + [S]c1nnno1	430
C-O	COCCOB([O])Sc1nnno1 + F[C](F)F	451
C-F	COCCOB(O[C](F)F)Sc1nnno1 + fluorine atom, [F]	544
B-O	COCC[O] + FC(F)(F)O[B]Sc1nnno1	588